**Computed enthalpies of isomers (isolated molecules, 298.15 K)**

C16H19N5O2S (±0.3 kcal/mol)

isomer,relative enthalpy (kcal/mol)
C#C[C@@H](C=C)Sc1nncnc1NC(=O)[C@@]12CCNC[C@H]1CCO2,6.4
C#C[C@@H](C=C)Sc1nncnc1NC(=O)[C@]12CCNC[C@@H]1CCO2,6.4
C#C[C@@H](C=C)Sc1nncnc1NC(=O)[C@@]12CCNC[C@@H]1CCO2,0.2
C#C[C@@H](C=C)Sc1nncnc1NC(=O)[C@]12CCNC[C@H]1CCO2,0.0

C7H16O2Si (±0.2 kcal/mol)

isomer,relative enthalpy (kcal/mol)
COC/C=C/O[Si](C)(C)C,0.1
COC/C=C\O[Si](C)(C)C,0.0

C13H11NO2 (±0.3 kcal/mol)

isomer,relative enthalpy (kcal/mol)
O=C(Cc1ccccc1)/N=C\c1ccco1,0.4
O=C(Cc1ccccc1)/N=C/c1ccco1,0.0

C4H4N2O2 (±0.18 kcal/mol)

isomer,relative enthalpy (kcal/mol)
O/N=C/c1ccno1,0.5
O/N=C\c1ccno1,0.0

C9H17BO2 (±0.2 kcal/mol)

isomer,relative enthalpy (kcal/mol)
C=C([C@@H]1C[C@H]1B(O)O)C(C)(C)C,0.8
C=C([C@@H]1C[C@@H]1B(O)O)C(C)(C)C,0.0

C7H12O5 (±0.5 kcal/mol)

isomer,relative enthalpy (kcal/mol)
COC(=O)[C@@H](CO)CCC(=O)O,6.7
C[C@@H](CO)OC(=O)CCC(=O)O,0.0

C9H15Br (±0.2 kcal/mol)

isomer,relative enthalpy (kcal/mol)
Br[C@@H]1CCC[C@@H](C2CC2)C1,0.2
Br[C@@H]1CCC[C@H](C2CC2)C1,0.0

C4H12BN (±0.3 kcal/mol)

isomer,relative enthalpy (kcal/mol)
CC(C)BCN,16.3
CCCBCN,15.3
CCBCCN,14.2
CB(C)CCN,0.0